**Geometry, computed (isolated molecules, Å, at the energy minimum)**

Fc1cc(S)[nH]n1, C3H3FN2S:

10
Fc1cc(S)[nH]n1 C3H3FN2S
F 1.8027 1.9553 -0.9880
N -0.7089 -0.2556 -0.9091
C -0.4219 -0.3055 0.4130
H 1.1182 0.8041 1.5452
H -0.5883 -2.3823 1.4385
S -1.3532 -1.2864 1.5228
C 0.6252 0.5708 0.6211
N 0.0823 0.5891 -1.5942
H -1.4311 -0.7625 -1.3865
C 0.8751 1.0730 -0.6628

Rotational constants (GHz): 7.484, 1.281, 1.102

Fc1cc[nH]n1, C3H3FN2:

9
Fc1cc[nH]n1 C3H3FN2
N 0.6612 0.0719 1.2481
H -1.5762 0.8535 -1.0627
H 1.7012 -1.3827 0.2888
C -0.3667 0.7641 0.8135
C -0.7725 0.4346 -0.4885
C 0.1154 -0.5550 -0.8467
H 0.2166 -1.1269 -1.7512
F -0.9207 1.6760 1.5940
N 0.9416 -0.7356 0.2047

Rotational constants (GHz): 9.455, 3.675, 2.647

Fc1ccc(-c2cc(C3CC3)n[nH]2)cc1, C12H11FN2:

26
Fc1ccc(-c2cc(C3CC3)n[nH]2)cc1 C12H11FN2
H -2.7522 2.0922 -3.6348
C -1.9962 3.4684 -2.1870
C -0.6976 2.5783 -0.3985
C 1.5346 -3.1048 2.6997
H -0.1380 2.7173 0.5156
C -2.1813 2.2091 -2.7261
C 1.9379 -1.9593 1.8067
C -0.2644 0.1482 -0.2199
F -2.5490 4.5253 -2.8024
C -0.8634 1.2887 -0.9106
H -1.6623 -1.3734 -0.6833
N -0.0992 -2.0008 0.4532
C -1.6052 1.1207 -2.0825
H 1.9060 -3.8356 0.6478
H 2.6911 -1.2858 2.1890
H 1.5648 0.8239 0.8068
C 2.3827 -3.3661 1.4945
H -1.7151 0.1361 -2.5169
C 0.9215 -1.3120 0.9595
C -1.2588 3.6764 -1.0349
N -0.7936 -1.0973 -0.2648
H 1.9947 -3.1646 3.6741
H 3.4244 -3.6056 1.6437
C 0.8638 0.0427 0.5708
H 0.4979 -3.3991 2.6470
H -1.1433 4.6772 -0.6467

Rotational constants (GHz): 2.785, 0.229, 0.217

Fc1ccc(-c2cc(S)[nH]n2)cc1, C9H7FN2S:

20
Fc1ccc(-c2cc(S)[nH]n2)cc1 C9H7FN2S
C 1.0822 -0.6076 2.7873
F -2.0126 0.5948 -4.2031
C -1.4310 0.4705 -2.9982
C -1.8901 -0.5040 -2.1327
H 1.0184 1.8411 -1.1363
C -0.3932 1.3234 -2.6657
N 1.6398 0.5789 2.4442
H 2.4624 -2.0746 3.9503
H 2.2741 1.1256 2.9984
C 0.4039 0.0824 0.7968
C -1.2836 -0.6226 -0.8881
H -0.0663 2.0697 -3.3741
C -0.2334 0.2177 -0.5180
H -2.7052 -1.1467 -2.4299
S 1.3922 -1.3662 4.3334
N 1.2476 1.0175 1.2436
C 0.2629 -0.9616 1.7380
C 0.2045 1.1904 -1.4204
H -1.6426 -1.3731 -0.1980
H -0.3298 -1.8556 1.6723

Rotational constants (GHz): 2.932, 0.277, 0.254

N#CCc1cc(-c2ccc(F)cc2)n[nH]1, C11H8FN3:

23
N#CCc1cc(-c2ccc(F)cc2)n[nH]1 C11H8FN3
C 0.5142 0.9514 0.9041
N 2.0921 -0.5509 1.0056
H 2.8338 2.3641 2.1187
C 2.5258 1.3972 2.5157
C -1.0936 -1.5856 -1.4663
C -2.9393 0.4622 -1.8705
H -0.3738 -2.3736 -1.3018
F -4.1518 -0.9722 -3.2771
H -0.0839 1.8284 1.0752
H 1.9368 1.5844 3.4130
C -3.0906 -0.7688 -2.4794
H -1.7072 1.6239 -0.5710
N 4.6498 0.0053 3.1465
C 0.2480 -0.1422 0.0468
C 1.7135 0.6453 1.5039
H -2.3428 -2.7454 -2.7908
H -3.6669 1.2407 -2.0439
H 2.9244 -1.0682 1.2315
C -0.9078 -0.3547 -0.8315
C -2.1853 -1.7993 -2.2951
C -1.8389 0.6616 -1.0453
C 3.7231 0.6480 2.8940
N 1.2202 -1.0514 0.1180

Rotational constants (GHz): 2.931, 0.227, 0.211

N#CCc1cc(-c2ccc([N+](=O)[O-])cc2)n[nH]1, C11H8N4O2:

25
N#CCc1cc(-c2ccc([N+](=O)[O-])cc2)n[nH]1 C11H8N4O2
C -0.0955 -0.2270 -0.7588
H -0.4120 -3.3960 -1.9692
H 0.6922 3.1094 2.0104
N 0.4940 2.1541 1.7643
C -0.4356 -0.2142 -3.1528
H -0.0493 -1.0015 2.1540
C -0.3605 -2.3192 -1.9465
H -0.1844 1.5469 -1.9560
N 0.3486 1.8179 0.4767
C 0.1174 0.0061 1.8176
H -0.5482 0.3039 -4.0917
C 0.4846 1.2372 4.0954
C 0.1167 0.5046 0.4940
C 0.8111 2.6096 4.4809
O -0.8388 -1.6731 -5.3997
H -0.0459 -2.1724 0.1585
H 1.2630 0.5756 4.4735
O -0.7417 -3.5508 -4.3239
C -0.1598 -1.6220 -0.7643
C -0.2345 0.4685 -1.9642
C 0.3657 1.1052 2.6062
N -0.7080 -2.3296 -4.3771
H -0.4499 0.9547 4.5797
C -0.4956 -1.6000 -3.1227
N 1.0664 3.7120 4.7159

Rotational constants (GHz): 2.403, 0.163, 0.153